Reaction enthalpies from bond strengths, calculated (gas phase, 298.15 K, bond dissociation enthalpies in kJ/mol, from a machine-learned potential, ±1.9 kJ/mol):

CC(C)CC(=O)Cl + methane (C) -> chloromethane (CCl) + CC(C)CC=O
Broken: Cl-C in CC(C)CC(=O)Cl 354.4, C-H in methane (C) 438.0
Formed: Cl-C in chloromethane (CCl) 349.7, C-H in CC(C)CC=O 372.3
ΔH = 792.4 - 722.0 = 70.4 kJ/mol

COCC(=O)Cl + hydrogen bromide (Br) -> COCC(=O)Br + hydrogen chloride (Cl)
Broken: C-Cl in COCC(=O)Cl 351.4, Br-H in hydrogen bromide (Br) 364.7
Formed: C-Br in COCC(=O)Br 290.1, Cl-H in hydrogen chloride (Cl) 431.1
ΔH = 716.1 - 721.2 = -5.1 kJ/mol

N#CCCC(=O)Cl + hydrogen peroxide (OO) -> N#CCO + O=C(Cl)CO
Broken: C-C in N#CCCC(=O)Cl 324.3, O-O in hydrogen peroxide (OO) 209.5
Formed: C-O in N#CCO 348.4, C-O in O=C(Cl)CO 373.5
ΔH = 533.8 - 721.9 = -188.1 kJ/mol